Isomers, computed (isolated molecules, 298.15 K, machine-learned potential, ±0.2 kcal/mol):

**C6H6ClFS2**

| isomer | enthalpy above the lowest of these (kcal/mol) |
| --- | --- |
| C#C[C@@]1(S)CS[C@H](F)[C@H]1Cl | 0.0 |
| C#C[C@@]1(S)CS[C@@H](F)[C@@H]1Cl | 0.7 |
| C#C[C@@]1(S)CS[C@@H](F)[C@H]1Cl | 1.3 |
| C#C[C@@]1(S)CS[C@H](F)[C@@H]1Cl | 1.9 |

**C14H20N2O**

| isomer | enthalpy above the lowest of these (kcal/mol) |
| --- | --- |
| C[C@@H](c1ccccc1)[C@H]1CNCC[C@@H]1C(N)=O | 0.0 |
| C[C@@H](c1ccccc1)[C@H]1CNCC[C@H]1C(N)=O | 0.3 |
| C[C@@H](c1ccccc1)[C@@H]1CNCC[C@H]1C(N)=O | 1.1 |
| C[C@@H](c1ccccc1)[C@@H]1CNCC[C@@H]1C(N)=O | 1.4 |

**C9H11F3O2**

| isomer | enthalpy above the lowest of these (kcal/mol) |
| --- | --- |
| O=C(/C=C(\O)C1CCC1)CC(F)(F)F | 0.0 |
| O=C(/C=C(/O)C1CCC1)CC(F)(F)F | 10.4 |